Vibrations of C=CO[C@@H](/C=C\c1ccc(N)cc1)[S@@](C)=O, C12H15NO2S (calculated, gas phase, harmonic):

Harmonic vibrations (cm^-1): 36, 39, 58, 74, 86, 114, 137, 169, 190, 206, 227, 281, 292, 294, 324, 342, 357, 392, 400, 421, 460, 497, 547, 577, 618, 640, 676, 696, 707, 717, 746, 789, 834, 844, 850, 859, 868, 950, 959, 963, 982, 985, 993, 1020, 1029, 1034, 1081, 1096, 1105, 1148, 1206, 1211, 1218, 1236, 1264, 1310, 1324, 1331, 1335, 1356, 1367, 1438, 1446, 1459, 1468, 1470, 1559, 1621, 1655, 1673, 1676, 1688, 3046, 3061, 3146, 3152, 3167, 3167, 3168, 3172, 3173, 3179, 3184, 3212, 3268, 3568, 3672
Zero-point energy: 6.779 eV
Entropy at 298.15 K (vibrations below 60 cm^-1 counted as 60): 541.8 J/(mol K)
Rotational constants (GHz): 0.731, 0.295, 0.259